# Tautomeric equilibria (calculated, gas phase, 298.15 K, ±0.6 kcal/mol)

{"tautomer_a": "C#CC12CC1CCCCC2N=C(C)O", "tautomer_b": "C#CC12CC1CCCCC2NC(C)=O", "delta_h_a_to_b_kcal_per_mol": -15.4, "delta_g_a_to_b_kcal_per_mol": -16.1, "b_at_equilibrium": ">99"}
{"tautomer_a": "C#CC12CC1CCCCC2NC(=C)O", "tautomer_b": "C#CC12CC1CCCCC2NC(C)=O", "delta_h_a_to_b_kcal_per_mol": -26.4, "delta_g_a_to_b_kcal_per_mol": -27.3, "b_at_equilibrium": ">99"}